Electron affinities of radicals, calculated (isolated molecules, 298.15 K, machine-learned potential, ±1.9 kJ/mol)

radical: anion; electron affinity (kJ/mol)
- COC(=O)[CH]C(C=O)c1ccc(C)cc1: COC(=O)[CH-]C(C=O)c1ccc(C)cc1; 212.4
- COC(=O)C[C](C=O)c1ccc(C)cc1: COC(=O)C[C-](C=O)c1ccc(C)cc1; 206.0
- [NH]Cc1nc(O)c[nH]1: [NH-]Cc1nc(O)c[nH]1; 143.1
- NCc1nc([O])c[nH]1: NCc1nc([O-])c[nH]1; 149.4
- NCC1=NC(O)=C[N]1: NCc1nc(O)c[n-]1; 222.3